Enthalpies of isomers (computed, gas phase, 298.15 K)

C8H11NO (±0.2 kcal/mol)

isomer,relative enthalpy (kcal/mol)
CC/C=C/C(=O)CCC#N,0.0
CC/C=C\C(=O)CCC#N,2.2

C8H12O3 (±0.5 kcal/mol)

isomer,relative enthalpy (kcal/mol)
CC(=O)[C@@H]1CCC(=O)[C@@H](O)C1,0.0
C=C(C)C(=O)CC(=O)CCO,19.6
C#CC[C@@H](CO)COC(C)=O,37.8

C9H17N3O2 (±0.2 kcal/mol)

isomer,relative enthalpy (kcal/mol)
O=C(N[C@@H]1CCCN1)[C@H]1CCNCO1,0.0
O=C(N[C@@H]1CCCN1)[C@@H]1CCNCO1,1.6

C16H19F2N5S (±0.3 kcal/mol)

isomer,relative enthalpy (kcal/mol)
C[C@@H]1NCC[C@](/C=N/c2cscc2C(F)F)(Cc2ccncn2)N1,0.0
C[C@@H]1NCC[C@](/C=N\c2cscc2C(F)F)(Cc2ccncn2)N1,7.6
C[C@@H]1NCC[C@@](/C=N\c2cscc2C(F)F)(Cc2ccncn2)N1,7.7